# Computed torsional energies (isolated molecules, the rest relaxed at each angle, atoms numbered as in the SMILES, hydrogens last, ±0.1 kcal/mol)

## Cc1ccc([C@@H]2CC=CC(=O)C2)cc1

C4-C5-C6-C7 angle (degrees)	relative energy (kcal/mol)
-120	0.0
-60	0.8
0	1.1
60	0.0
120	0.8
180	1.1

## O=C1OC[C@@H]1C1CC1

C4-C5-C6-C7 angle (degrees)	relative energy (kcal/mol)
-120	0.7
-60	3.0
0	2.6
60	2.6
120	1.3
180	2.4

## O=Cc1cccs1

O1-C2-C3-C4 angle (degrees)	relative energy (kcal/mol)
-120	6.1
-60	6.5
0	1.1
60	6.5
120	6.1
180	0.0

## NC(=O)[C@@H]1CC(=O)OC1=O

N1-C2-C4-C5 angle (degrees)	relative energy (kcal/mol)
-120	4.3
-60	7.4
0	9.2
60	6.1
120	2.1
180	0.2